# Enthalpies of isomers (calculated, isolated molecules, 298.15 K)

## C5H9NOS (±0.18 kcal/mol)

isomer	ΔH relative to the lowest isomer listed (kcal/mol)
C/N=C(\CS)C(C)=O	0.0
C/N=C(/CS)C(C)=O	4.0

## C14H25F3N2OS2 (±0.3 kcal/mol)

isomer	ΔH relative to the lowest isomer listed (kcal/mol)
CNCC(C)(CNC)[C@@]1(OC(F)(F)F)C[C@@H]2CCSC[C@H]2S1	0.0
CNCC(C)(CNC)[C@@]1(OC(F)(F)F)C[C@H]2CCSC[C@@H]2S1	1.4
CNCC(C)(CNC)[C@@]1(OC(F)(F)F)C[C@@H]2CCSC[C@@H]2S1	2.8
CNCC(C)(CNC)[C@@]1(OC(F)(F)F)C[C@H]2CCSC[C@H]2S1	3.4

## C20H25NS (±0.3 kcal/mol)

isomer	ΔH relative to the lowest isomer listed (kcal/mol)
C#CC[C@@H](C)c1cncc(S[C@H]2CC(C)(C)C[C@@H]2C)c1C#C	0.0
C#CC[C@@H](C)c1cncc(S[C@@H]2CC(C)(C)C[C@H]2C)c1C#C	0.2
C#CC[C@@H](C)c1cncc(S[C@H]2CC(C)(C)C[C@H]2C)c1C#C	1.0
C#CC[C@@H](C)c1cncc(S[C@@H]2CC(C)(C)C[C@@H]2C)c1C#C	1.3

## C11H12ClNO (±0.2 kcal/mol)

isomer	ΔH relative to the lowest isomer listed (kcal/mol)
CN(/C=C/c1ccc(Cl)cc1)CC=O	0.0
CN(/C=C\c1ccc(Cl)cc1)CC=O	3.1

## C4H10NOP (±0.3 kcal/mol)

isomer	ΔH relative to the lowest isomer listed (kcal/mol)
CP(C)CC(=N)O	0.0
CP(C)/C=N/CO	22.6
C/[N+]([O-])=C/P(C)C	51.8
C[C@@H](N=O)P(C)C	53.8

## C17H26 (±0.3 kcal/mol)

isomer	ΔH relative to the lowest isomer listed (kcal/mol)
CC(C)(C)C/C=C/c1cccc(C(C)(C)C)c1	0.0
CC(C)(C)C/C=C\c1cccc(C(C)(C)C)c1	1.8

## C9H13NO2 (±0.5 kcal/mol)

isomer	ΔH relative to the lowest isomer listed (kcal/mol)
C#CC[C@@H]1COC(=O)[C@H]1N(C)C	0.0
C#CC[C@@H]1C(=O)OC[C@H]1N(C)C	0.1

## C8H9FOS (±0.2 kcal/mol)

isomer	ΔH relative to the lowest isomer listed (kcal/mol)
FCCO/C=C/c1cccs1	0.0
FCCO/C=C\c1cccs1	0.3